# Computed conformers (isolated molecules, atoms numbered as in the SMILES, hydrogens last, ±0.1 kcal/mol)

## CP(C)c1[nH]nnc1Cl

conformer: shape; relative energy (kcal/mol)
1: C1-P2-C4-N5 129°; 0.00
2: C1-P2-C4-N5 -9°; 1.63

## CP(C)c1[nH]nnc1S(=O)(=O)[C@H]1CC[C@H]2CS[C@H](CN)O[C@@]21NN

conformer: shape | relative energy (kcal/mol)
1: C1-P2-C4-N5 -109°; N7-C8-S9-O10 46°; C8-S9-C12-C13 73°; S17-C18-C19-N20 178°; C18-C19-N20-H43 67°; C14 on C15 equatorial; C19 on C18 equatorial; N23 on C22 axial; C12 on C22 equatorial; hydrogen bond N24-H···O10 2.23 Å | 0.00
2: C1-P2-C4-N5 12°; N7-C8-S9-O10 174°; C8-S9-C12-C13 65°; S17-C18-C19-N20 177°; C18-C19-N20-H43 -64°; C14 on C15 equatorial; C19 on C18 equatorial; N23 on C22 axial; C12 on C22 equatorial; hydrogen bond N24-H···O10 2.13 Å | 0.93
3: C1-P2-C4-N5 -106°; N7-C8-S9-O10 -65°; C8-S9-C12-C13 69°; S17-C18-C19-N20 177°; C18-C19-N20-H43 -64°; C14 on C15 equatorial; C19 on C18 equatorial; N23 on C22 axial; C12 on C22 equatorial; hydrogen bond N24-H···O11 2.13 Å | 1.73
4: C1-P2-C4-N5 -6°; N7-C8-S9-O10 172°; C8-S9-C12-C13 -29°; S17-C18-C19-N20 176°; C18-C19-N20-H43 -63°; C14 on C15 equatorial; C19 on C18 equatorial; N23 on C22 axial; C12 on C22 equatorial; hydrogen bond N24-H···N7 2.15 Å | 2.49
5: C1-P2-C4-N5 1°; N7-C8-S9-O10 -154°; C8-S9-C12-C13 167°; S17-C18-C19-N20 167°; C18-C19-N20-H43 63°; C14 on C15 equatorial; C19 on C18 equatorial; N23 on C22 axial; C12 on C22 equatorial; hydrogen bond N23-H···O11 2.07 Å | 2.65

## CP(C)c1[nH]nnc1S(=O)(=O)[C@H]1CC[C@@H]2CS[C@H](CN)O[C@@]21NN

1: C1-P2-C4-N5 -133°; N7-C8-S9-O10 -164°; C8-S9-C12-C13 165°; S17-C18-C19-N20 -62°; C18-C19-N20-H43 63°; C14 on C15 axial; C19 on C18 equatorial; N23 on C22 axial; C12 on C22 equatorial | 0.00
2: C1-P2-C4-N5 112°; N7-C8-S9-O10 -53°; C8-S9-C12-C13 56°; S17-C18-C19-N20 175°; C18-C19-N20-H43 69°; hydrogen bond N24-H···O10 2.08 Å | 0.43
3: C1-P2-C4-N5 138°; N7-C8-S9-O10 146°; C8-S9-C12-C13 61°; S17-C18-C19-N20 175°; C18-C19-N20-H43 -178°; C14 on C15 axial; C19 on C18 equatorial; N23 on C22 axial; C12 on C22 equatorial; hydrogen bond N24-H···O10 2.13 Å | 0.89
4: C1-P2-C4-N5 -108°; N7-C8-S9-O10 175°; C8-S9-C12-C13 -27°; S17-C18-C19-N20 -65°; C18-C19-N20-H43 57°; hydrogen bond N23-H···O11 2.29 Å; hydrogen bond N24-H···N7 2.17 Å | 1.89
5: C1-P2-C4-N5 -21°; N7-C8-S9-O10 -161°; C8-S9-C12-C13 -167°; S17-C18-C19-N20 177°; C18-C19-N20-H43 -68° | 2.90

## CP(C)c1[nH]nnc1S(=O)(=O)[C@H]1CC[C@@H]2CS[C@@H](CN)O[C@]21NN

1: C1-P2-C4-N5 96°; N7-C8-S9-O10 -143°; C8-S9-C12-C13 169°; S17-C18-C19-N20 -175°; C18-C19-N20-H43 -89°; C14 on C15 equatorial; C19 on C18 equatorial; N23 on C22 axial; C12 on C22 equatorial | 0.00
2: C1-P2-C4-N5 -118°; N7-C8-S9-O10 157°; C8-S9-C12-C13 56°; S17-C18-C19-N20 -175°; C18-C19-N20-H43 -67°; hydrogen bond N20-H···O11 2.26 Å | 0.25
3: C1-P2-C4-N5 -119°; N7-C8-S9-O10 30°; C8-S9-C12-C13 59°; S17-C18-C19-N20 -64°; C18-C19-N20-H43 62°; C14 on C15 equatorial; C19 on C18 equatorial; N23 on C22 axial; C12 on C22 equatorial; hydrogen bond N24-H···O21 2.25 Å | 0.50
4: C1-P2-C4-N5 3°; N7-C8-S9-O10 153°; C8-S9-C12-C13 -72°; S17-C18-C19-N20 178°; C18-C19-N20-H43 -71°; C14 on C15 equatorial; C19 on C18 equatorial; N23 on C22 axial; C12 on C22 equatorial; hydrogen bond N24-H···O21 2.26 Å | 1.45
5: C1-P2-C4-N5 112°; N7-C8-S9-O10 176°; C8-S9-C12-C13 56°; S17-C18-C19-N20 -69°; C18-C19-N20-H43 -172°; C14 on C15 equatorial; C19 on C18 equatorial; N23 on C22 axial; C12 on C22 equatorial | 1.50

## CP(C)c1c(C#Cc2nn[nH]n2)ccc(NC(=O)O)c1[N+](=O)[O-]

1: C1-P2-C4-C5 37°; C14-C15-N16-C17 18°; C15-N16-C17-O18 2°; N16-C17-O19-H34 -180°; C15-C20-N21-O22 -55°; hydrogen bond N16-H···O22 2.00 Å | 0.00
2: C1-P2-C4-C5 39°; C14-C15-N16-C17 17°; C15-N16-C17-O18 2°; N16-C17-O19-H34 -179°; C15-C20-N21-O22 -55°; hydrogen bond N16-H···O22 2.01 Å | 0.19
3: C1-P2-C4-C5 -162°; C14-C15-N16-C17 -17°; C15-N16-C17-O18 -2°; N16-C17-O19-H34 179°; C15-C20-N21-O22 -119°; hydrogen bond N16-H···O23 2.03 Å | 0.85
4: C1-P2-C4-C5 -160°; C14-C15-N16-C17 -19°; C15-N16-C17-O18 -2°; N16-C17-O19-H34 180°; C15-C20-N21-O22 -117°; hydrogen bond N16-H···O23 2.05 Å | 0.90

## CP(C)c1c(C#N)c(CN)c(C=O)c(Cl)c1SCOc1nn[nH]n1

1: C1-P2-C4-C5 -147°; C5-C8-C9-N10 -101°; C8-C9-N10-H33 157°; C8-C11-C12-O13 -29°; C14-C16-S17-C18 -67°; hydrogen bond N10-H···O13 2.18 Å; hydrogen bond N23-H···N10 1.88 Å | 0.00
2: C1-P2-C4-C5 -57°; C5-C8-C9-N10 -100°; C8-C9-N10-H33 152°; C8-C11-C12-O13 -28°; C14-C16-S17-C18 -107°; hydrogen bond N10-H···O13 2.19 Å; hydrogen bond N23-H···N10 1.96 Å | 0.99
3: C1-P2-C4-C5 -63°; C5-C8-C9-N10 -85°; C8-C9-N10-H33 -59°; C8-C11-C12-O13 -45°; C14-C16-S17-C18 -100° | 4.77
4: C1-P2-C4-C5 -110°; C5-C8-C9-N10 -81°; C8-C9-N10-H33 -52°; C8-C11-C12-O13 -45°; C14-C16-S17-C18 -95° | 4.85
5: C1-P2-C4-C5 -62°; C5-C8-C9-N10 91°; C8-C9-N10-H33 -60°; C8-C11-C12-O13 34°; C14-C16-S17-C18 -78° | 5.68